Bond dissociation enthalpies of COC(=O)CC(=O)c1cccc(OC(C)=O)c1, calculated (isolated molecules, 298.15 K, from a machine-learned potential, ±0.6 kcal/mol):

{"bond": "C-O", "radicals_formed": "COC(=O)CC(=O)c1cccc([O])c1 + acetyl radical, C[C]=O", "bond_dissociation_enthalpy_kcal_per_mol": 77.3}
{"bond": "C-C", "radicals_formed": "[CH2]C(=O)OC + CC(=O)Oc1cccc([C]=O)c1", "bond_dissociation_enthalpy_kcal_per_mol": 79.1}
{"bond": "C-C", "radicals_formed": "CO[C]=O + [CH2]C(=O)c1cccc(OC(C)=O)c1", "bond_dissociation_enthalpy_kcal_per_mol": 86.3}
{"bond": "C-O", "radicals_formed": "methyl radical, [CH3] + CC(=O)Oc1cccc(C(=O)CC([O])=O)c1", "bond_dissociation_enthalpy_kcal_per_mol": 88.9}
{"bond": "C-C", "radicals_formed": "COC(=O)CC(=O)c1cccc(O[C]=O)c1 + methyl radical, [CH3]", "bond_dissociation_enthalpy_kcal_per_mol": 94.0}
{"bond": "C-H", "radicals_formed": "COC(=O)[CH]C(=O)c1cccc(OC(C)=O)c1 + hydrogen atom, [H]", "bond_dissociation_enthalpy_kcal_per_mol": 95.9}
{"bond": "C-H", "radicals_formed": "[CH2]C(=O)Oc1cccc(C(=O)CC(=O)OC)c1 + hydrogen atom, [H]", "bond_dissociation_enthalpy_kcal_per_mol": 97.5}
{"bond": "C-C", "radicals_formed": "COC(=O)C[C]=O + CC(=O)Oc1c[c]ccc1", "bond_dissociation_enthalpy_kcal_per_mol": 99.1}
{"bond": "C-H", "radicals_formed": "[CH2]OC(=O)CC(=O)c1cccc(OC(C)=O)c1 + hydrogen atom, [H]", "bond_dissociation_enthalpy_kcal_per_mol": 99.8}
{"bond": "C-O", "radicals_formed": "COC(=O)CC(=O)c1c[c]ccc1 + CC([O])=O", "bond_dissociation_enthalpy_kcal_per_mol": 99.9}
{"bond": "C-O", "radicals_formed": "methoxy radical, C[O] + CC(=O)Oc1cccc(C(=O)C[C]=O)c1", "bond_dissociation_enthalpy_kcal_per_mol": 100.4}
{"bond": "C-H", "radicals_formed": "COC(=O)CC(=O)c1[c]c(OC(C)=O)ccc1 + hydrogen atom, [H]", "bond_dissociation_enthalpy_kcal_per_mol": 112.3}
{"bond": "C-H", "radicals_formed": "COC(=O)CC(=O)c1[c]ccc(OC(C)=O)c1 + hydrogen atom, [H]", "bond_dissociation_enthalpy_kcal_per_mol": 112.8}
{"bond": "C-H", "radicals_formed": "COC(=O)CC(=O)c1c[c]cc(OC(C)=O)c1 + hydrogen atom, [H]", "bond_dissociation_enthalpy_kcal_per_mol": 112.9}
{"bond": "C-H", "radicals_formed": "COC(=O)CC(=O)c1cc[c]c(OC(C)=O)c1 + hydrogen atom, [H]", "bond_dissociation_enthalpy_kcal_per_mol": 113.8}